## Geometry and vibrations of COC(=O)/C(O)=C\C(=O)CC=O, C7H8O5, calculated (gas phase, Å, at the energy minimum)

20
C7H8O5
C -0.72 -0.80 1.26
H 0.64 -2.02 0.20
C -0.86 1.58 0.32
O 1.23 0.62 -0.28
H -0.50 -1.19 -0.89
O -0.64 -1.25 2.38
H 3.03 1.55 -0.69
O -1.82 -3.37 -0.86
C -1.31 0.55 1.06
H 2.98 -0.23 -0.78
C -0.39 -1.68 0.07
C 2.46 0.69 -1.01
H -1.39 -3.37 1.11
O -1.55 2.73 0.27
O 0.67 2.62 -1.12
H -1.04 3.33 -0.30
C 0.42 1.65 -0.44
C -1.28 -2.91 0.11
H -2.19 0.74 1.66
H 2.26 0.77 -2.08

Frequencies (harmonic, cm-1): 29, 40, 71, 94, 106, 138, 154, 166, 209, 249, 324, 370, 421, 434, 467, 500, 555, 583, 654, 739, 780, 805, 846, 860, 908, 1014, 1025, 1068, 1162, 1185, 1214, 1226, 1243, 1254, 1306, 1349, 1404, 1445, 1450, 1489, 1497, 1506, 1710, 1724, 1767, 1783, 2972, 3061, 3073, 3159, 3162, 3181, 3190, 3707
Zero-point energy: 92.7 kcal/mol
Entropy at 298.15 K (vibrations below 60 cm^-1 counted as 60): 472.3 J/(mol K)
Rotational constants (GHz): 1.288, 0.576, 0.492